## Proton affinity by substituent (calculated, gas phase, 298.15 K, ±0.5 kcal/mol)

| substituent | molecule | product | proton affinity (kcal/mol) |
| --- | --- | --- | --- |
| trifluoromethyl | CCN1CCN(C(F)(F)F)CC1 | CC[NH+]1CCN(C(F)(F)F)CC1 | 224.5 |
| fluoro | CCN1CCN(F)CC1 | CC[NH+]1CCN(F)CC1 | 224.9 |
| chloro | CCN1CCN(Cl)CC1 | CC[NH+]1CCN(Cl)CC1 | 225.9 |
| bromo | CCN1CCN(Br)CC1 | CC[NH+]1CCN(Br)CC1 | 226.6 |
| ethynyl | C#CN1CCN(CC)CC1 | C#CN1CC[NH+](CC)CC1 | 228.3 |
| mercapto | CCN1CCN(S)CC1 | CC[NH+]1CCN(S)CC1 | 228.5 |
| methoxycarbonyl | CCN1CCN(C(=O)OC)CC1 | CC[NH+]1CCN(C(=O)OC)CC1 | 228.5 |
| carbamoyl | CCN1CCN(C(N)=O)CC1 | CC[NH+]1CCN(C(N)=O)CC1 | 229.7 |
| vinyl | C=CN1CCN(CC)CC1 | C=CN1CC[NH+](CC)CC1 | 230.0 |
| methoxy | CCN1CCN(OC)CC1 | CC[NH+]1CCN(OC)CC1 | 230.4 |
| hydroxy | CCN1CCN(O)CC1 | CC[NH+]1CCN(O)CC1 | 230.5 |
| amino | CCN1CCN(N)CC1 | CC[NH+]1CCN(N)CC1 | 231.0 |
| phenyl | CCN1CCN(c2ccccc2)CC1 | CC[NH+]1CCN(c2ccccc2)CC1 | 231.7 |
| methyl | CCN1CCN(C)CC1 | CC[NH+]1CCN(C)CC1 | 232.9 |
| hydroxymethyl | CCN1CCN(CO)CC1 | CC[NH+]1CCN(CO)CC1 | 233.4 |
| cyclopropyl | CCN1CCN(C2CC2)CC1 | CC[NH+]1CCN(C2CC2)CC1 | 233.5 |
| benzyl | CCN1CCN(Cc2ccccc2)CC1 | CC[NH+]1CCN(Cc2ccccc2)CC1 | 234.0 |
| aminomethyl | CCN1CCN(CN)CC1 | CC[NH+]1CCN(CN)CC1 | 234.6 |
| isopropyl | CCN1CCN(C(C)C)CC1 | CC[NH+]1CCN(C(C)C)CC1 | 234.7 |
| tert-butyl | CCN1CCN(C(C)(C)C)CC1 | CC[NH+]1CCN(C(C)(C)C)CC1 | 235.4 |